Computed forces (±0.9 kJ/mol/Å), one bond to hydrogen stretched or pressed. Atoms in the order of the SMILES, hydrogens last

molecule,bond,relaxed length (Å),length (Å),"force on H, away from its neighbour (kJ/mol/Å)",energy above the relaxed shape (kJ/mol)
COCCC(=N)OCCCl,C1–H12,1.085,1.412,-444.6,97.9
COC[C@@H]1C=C1C1CC1,C3–H14,1.098,1.010,339.5,13.6
N#CCNC(=O)[C@@H](N)C(F)F,C3–H13,1.088,1.197,-255.0,15.3